Effects of one substituent, computed (isolated molecules, 298.15 K, ±2 kJ/mol)

Addition of methanol to the carbonyl group with CO:

substituent: molecule, product, reaction enthalpy (kJ/mol)
carboxy: CS(=O)(=O)c1cccc(C(=O)CC(=O)O)c1, COC(O)(CC(=O)O)c1cccc(S(C)(=O)=O)c1, -54
methoxy: COCC(=O)c1cccc(S(C)(=O)=O)c1, COCC(O)(OC)c1cccc(S(C)(=O)=O)c1, -49
chloro: CS(=O)(=O)c1cccc(C(=O)CCl)c1, COC(O)(CCl)c1cccc(S(C)(=O)=O)c1, -49
bromo: CS(=O)(=O)c1cccc(C(=O)CBr)c1, COC(O)(CBr)c1cccc(S(C)(=O)=O)c1, -46
cyano: CS(=O)(=O)c1cccc(C(=O)CC#N)c1, COC(O)(CC#N)c1cccc(S(C)(=O)=O)c1, -44
trifluoromethyl: CS(=O)(=O)c1cccc(C(=O)CC(F)(F)F)c1, COC(O)(CC(F)(F)F)c1cccc(S(C)(=O)=O)c1, -39
aminomethyl: CS(=O)(=O)c1cccc(C(=O)CCN)c1, COC(O)(CCN)c1cccc(S(C)(=O)=O)c1, -39
cyclopropyl: CS(=O)(=O)c1cccc(C(=O)CC2CC2)c1, COC(O)(CC1CC1)c1cccc(S(C)(=O)=O)c1, -38
hydroxymethyl: CS(=O)(=O)c1cccc(C(=O)CCO)c1, COC(O)(CCO)c1cccc(S(C)(=O)=O)c1, -36
methyl: CCC(=O)c1cccc(S(C)(=O)=O)c1, CCC(O)(OC)c1cccc(S(C)(=O)=O)c1, -33
ethyl: CCCC(=O)c1cccc(S(C)(=O)=O)c1, CCCC(O)(OC)c1cccc(S(C)(=O)=O)c1, -27
tert-butyl: CC(C)(C)CC(=O)c1cccc(S(C)(=O)=O)c1, COC(O)(CC(C)(C)C)c1cccc(S(C)(=O)=O)c1, -26

Bond dissociation enthalpy:

substituent: molecule, product, bond dissociation enthalpy (kJ/mol)
methylthio: CSCC(O)CBr, CSCC(O)[CH]Br + [H], 417
nitro: O=[N+]([O-])CC(O)CBr, O=[N+]([O-])CC(O)[CH]Br + [H], 418
methoxycarbonyl: COC(=O)CC(O)CBr, COC(=O)CC(O)[CH]Br + [H], 419
formyl: O=CCC(O)CBr, O=CCC(O)[CH]Br + [H], 419
acetoxy: CC(=O)OCC(O)CBr, CC(=O)OCC(O)[CH]Br + [H], 419
fluoro: OC(CF)CBr, OC([CH]Br)CF + [H], 420
methylperoxy: COOCC(O)CBr, COOCC(O)[CH]Br + [H], 420
methoxy: COCC(O)CBr, COCC(O)[CH]Br + [H], 420
H: CC(O)CBr, CC(O)[CH]Br + [H], 421
tert-butyl: CC(C)(C)CC(O)CBr, CC(C)(C)CC(O)[CH]Br + [H], 421
methyl: CCC(O)CBr, CCC(O)[CH]Br + [H], 421
cyano: N#CCC(O)CBr, N#CCC(O)[CH]Br + [H], 422

Proton affinity:

substituent: molecule, product, proton affinity (kJ/mol)
fluoro: O=C(OCC(F)(F)F)C(O)F, O=C(OCC(F)(F)F)C([OH2+])F, 715
nitro: O=C(OCC(F)(F)F)C(O)[N+](=O)[O-], O=C(OCC(F)(F)F)C([OH2+])[N+](=O)[O-], 717
methylsulfonyl: CS(=O)(=O)C(O)C(=O)OCC(F)(F)F, CS(=O)(=O)C([OH2+])C(=O)OCC(F)(F)F, 760
hydroxy: O=C(OCC(F)(F)F)C(O)O, O=C(OCC(F)(F)F)C(O)[OH2+], 761
ethynyl: C#CC(O)C(=O)OCC(F)(F)F, C#CC([OH2+])C(=O)OCC(F)(F)F, 772
methyl: CC(O)C(=O)OCC(F)(F)F, CC([OH2+])C(=O)OCC(F)(F)F, 782
vinyl: C=CC(O)C(=O)OCC(F)(F)F, C=CC([OH2+])C(=O)OCC(F)(F)F, 787
isopropyl: CC(C)C(O)C(=O)OCC(F)(F)F, CC(C)C([OH2+])C(=O)OCC(F)(F)F, 796
cyclopropyl: O=C(OCC(F)(F)F)C(O)C1CC1, O=C(OCC(F)(F)F)C([OH2+])C1CC1, 801
methoxycarbonyl: COC(=O)C(O)C(=O)OCC(F)(F)F, COC(=O)C([OH2+])C(=O)OCC(F)(F)F, 802
acetyl: CC(=O)C(O)C(=O)OCC(F)(F)F, CC(=O)C([OH2+])C(=O)OCC(F)(F)F, 804
phenyl: O=C(OCC(F)(F)F)C(O)c1ccccc1, O=C(OCC(F)(F)F)C([OH2+])c1ccccc1, 807